## Geometry, calculated (isolated molecules, Å, at the energy minimum)

42
C10H23N3O5S
H 3.931 2.744 0.469
H -3.615 -0.459 -2.650
N -2.680 -0.555 -2.277
H 3.065 -0.618 -0.880
O 1.262 0.222 1.752
O 0.240 1.879 0.613
C -1.204 0.111 -0.035
N -1.735 -1.018 0.678
C 1.094 0.780 0.456
H 0.417 -1.673 1.827
H -0.983 -2.412 -0.716
C -1.783 -2.313 0.012
H -1.966 -0.737 -2.971
H 1.760 -1.319 2.933
C 2.981 2.379 0.858
H -2.997 -1.612 2.210
N 0.679 0.109 -1.862
H 2.096 -1.625 1.226
H -2.930 0.137 1.978
C 2.428 1.304 -0.072
H -1.075 0.998 1.929
O -1.617 1.756 -2.101
C -2.947 -0.819 1.463
H 0.815 -1.222 -3.207
H -3.852 -0.856 0.851
O 0.067 -0.898 -2.700
C 3.450 0.189 -0.259
C 0.284 -0.156 -0.489
H 4.340 0.588 -0.743
H 2.224 1.756 -1.043
O -3.565 1.105 -0.729
H -2.727 -2.473 -0.515
S -2.326 0.751 -1.357
H 3.756 -0.216 0.706
C 1.385 -1.179 1.922
H -1.671 -3.091 0.769
C -1.036 1.348 0.898
H -1.771 2.130 0.736
H 0.239 0.972 -2.171
H 0.520 -1.197 -0.306
H 2.295 3.218 0.944
H 3.151 1.971 1.854
SMILES: CO[C@]1(C(C)C)OC[C@@](N(C)C)(S(N)(=O)=O)[C@H]1NO